**Bond lengths and angles (calculated, isolated molecules, atoms numbered as in the SMILES, hydrogens last)**

C#CC/C=C/C=C/C=C/S(C)(=O)=O

| bond | length (Å) |
| --- | --- |
| C1#C2 | 1.205 |
| C2-C3 | 1.460 |
| C3-C4 | 1.502 |
| C4=C5 | 1.339 |
| C5-C6 | 1.446 |
| C6=C7 | 1.348 |
| C7-C8 | 1.444 |
| C8=C9 | 1.340 |
| C9-S10 | 1.748 |
| S10-C11 | 1.767 |
| S10=O12 | 1.434 |
| S10=O13 | 1.434 |

| angle | value (degrees) |
| --- | --- |
| C1-C2-C3 | 179.6 |
| C2-C3-C4 | 114.5 |
| C3-C4-C5 | 125.5 |
| C4-C5-C6 | 122.8 |
| C5-C6-C7 | 123.7 |
| C6-C7-C8 | 122.3 |
| C7-C8-C9 | 123.9 |
| C8-C9-S10 | 120.4 |
| C9-S10-C11 | 103.4 |
| C9-S10-O12 | 107.9 |
| C9-S10-O13 | 108.5 |
| C11-S10-O12 | 107.5 |
| C11-S10-O13 | 107.8 |
| O12-S10-O13 | 120.5 |

C#CC/C=C/C=C\C=C/S(C)(=O)=O

| bond | length (Å) |
| --- | --- |
| C1#C2 | 1.205 |
| C2-C3 | 1.460 |
| C3-C4 | 1.502 |
| C4=C5 | 1.339 |
| C5-C6 | 1.449 |
| C6=C7 | 1.352 |
| C7-C8 | 1.448 |
| C8=C9 | 1.345 |
| C9-S10 | 1.758 |
| S10-C11 | 1.768 |
| S10=O12 | 1.433 |
| S10=O13 | 1.434 |

| angle | value (degrees) |
| --- | --- |
| C1-C2-C3 | 179.4 |
| C2-C3-C4 | 114.4 |
| C3-C4-C5 | 125.5 |
| C4-C5-C6 | 121.9 |
| C5-C6-C7 | 127.0 |
| C6-C7-C8 | 123.9 |
| C7-C8-C9 | 127.2 |
| C8-C9-S10 | 125.6 |
| C9-S10-C11 | 103.3 |
| C9-S10-O12 | 106.5 |
| C9-S10-O13 | 110.2 |
| C11-S10-O12 | 107.9 |
| C11-S10-O13 | 107.3 |
| O12-S10-O13 | 120.2 |